Proton affinities, computed (isolated molecules, 298.15 K, from a machine-learned potential, ±1.9 kJ/mol)

FCCN=CCCl:

{"ion_formed": "FCC[NH+]=CCCl", "atom": "N", "proton_affinity_kj_per_mol": 911}

O=C(O)CC(O)CCl:

{"ion_formed": "OC(=[OH+])CC(O)CCl", "atom": "O", "proton_affinity_kj_per_mol": 844}

OB(O)COB(O)O:

{"ion_formed": "OB(O)C[OH+]B(O)O", "atom": "O", "proton_affinity_kj_per_mol": 820}
{"ion_formed": "OB(O)COB(O)[OH2+]", "atom": "O", "proton_affinity_kj_per_mol": 811}
{"ion_formed": "OB([OH2+])COB(O)O", "atom": "O", "proton_affinity_kj_per_mol": 742}

O=C(O)C1CNCSC1:

{"ion_formed": "O=C(O)C1C[NH2+]CSC1", "atom": "N", "proton_affinity_kj_per_mol": 934}
{"ion_formed": "O=C(O)C1CNC[SH+]C1", "atom": "S", "proton_affinity_kj_per_mol": 856}

O=C1CCC1B(O)O:

{"ion_formed": "OB(O)C1CCC1=[OH+]", "atom": "O", "proton_affinity_kj_per_mol": 836}
{"ion_formed": "O=C1CCC1B(O)[OH2+]", "atom": "O", "proton_affinity_kj_per_mol": 747}

NNc1[nH]cnc1O:

{"ion_formed": "NNc1[nH]c[nH+]c1O", "atom": "N", "proton_affinity_kj_per_mol": 956}
{"ion_formed": "[NH3+]Nc1[nH]cnc1O", "atom": "N", "proton_affinity_kj_per_mol": 891}
{"ion_formed": "N[NH2+]c1[nH]cnc1O", "atom": "N", "proton_affinity_kj_per_mol": 870}

O=S(=O)(O)OC[SiH3]:

{"ion_formed": "O=S(O)(=[OH+])OC[SiH3]", "atom": "O", "proton_affinity_kj_per_mol": 755}
{"ion_formed": "O=S(=O)(O)[OH+]C[SiH3]", "atom": "O", "proton_affinity_kj_per_mol": 699}
{"ion_formed": "O=S(=O)([OH2+])OC[SiH3]", "atom": "O", "proton_affinity_kj_per_mol": 690}